Calculated enthalpies of homolysis (gas phase, 298.15 K, ±1.9 kJ/mol)

Clc1noc(Cl)n1

bond,radicals formed,enthalpy of homolysis (kJ/mol)
C-Cl,chlorine atom ([Cl]) + Clc1n[c]no1,414
C-Cl,Clc1n[c]on1 + chlorine atom ([Cl]),415

Cn1cc(CN)nn1

bond,radicals formed,enthalpy of homolysis (kJ/mol)
C-N,methyl radical ([CH3]) + NCC1=C[N]N=N1,383
C-C,Cn1c[c]nn1 + [CH2]N,432
C-N,[CH2]c1cn(C)nn1 + amino radical ([NH2]),318
C-H,[CH2]n1cc(CN)nn1 + hydrogen atom ([H]),399
C-H,Cn1[c]c(CN)nn1 + hydrogen atom ([H]),506
C-H,Cn1cc([CH]N)nn1 + hydrogen atom ([H]),344
N-H,Cn1cc(C[NH])nn1 + hydrogen atom ([H]),417

Cn1cc(F)c(CF)c1

bond,radicals formed,enthalpy of homolysis (kJ/mol)
C-N,methyl radical ([CH3]) + FCC1=C[N]C=C1F,322
C-F,Cn1c[c]c(CF)c1 + fluorine atom ([F]),533
C-C,Cn1c[c]c(F)c1 + [CH2]F,465
C-F,[CH2]c1cn(C)cc1F + fluorine atom ([F]),416
C-H,[CH2]n1cc(F)c(CF)c1 + hydrogen atom ([H]),391
C-H,Cn1[c]c(F)c(CF)c1 + hydrogen atom ([H]),509
C-H,Cn1cc(F)c([CH]F)c1 + hydrogen atom ([H]),372
C-H,Cn1[c]c(CF)c(F)c1 + hydrogen atom ([H]),507